Electron affinities of radicals, computed (gas phase, 298.15 K, from a machine-learned potential, ±0.4 kcal/mol)

| radical | anion | electron affinity (kcal/mol) |
| --- | --- | --- |
| CCSCC[O] | CCSCC[O-] | 48.8 |
| [O]CC=CC(=O)[N+](=O)[O-] | O=C(C=CC[O-])[N+](=O)[O-] | 68.3 |